# Computed enthalpies of homolysis of CCN1CCC(F)CC1=O (isolated molecules, 298.15 K, ±2 kJ/mol)

bond	radicals formed	enthalpy of homolysis (kJ/mol)
C-C	[CH3] + [CH2]N1CCC(F)CC1=O	350
C-N	[CH2]C + O=C1CC(F)CC[N]1	391
C-F	CCN1CC[CH]CC1=O + [F]	479
C-H	[CH2]CN1CCC(F)CC1=O + [H]	427
C-H	C[CH]N1CCC(F)CC1=O + [H]	395
C-H	CCN1[CH]CC(F)CC1=O + [H]	381
C-H	CCN1C[CH]C(F)CC1=O + [H]	422
C-H	CCN1CC[C](F)CC1=O + [H]	415
C-H	CCN1CCC(F)[CH]C1=O + [H]	402